## Electron affinities of radicals (computed, gas phase, 298.15 K, ±2 kJ/mol)

radical                       anion                          electron affinity (kJ/mol)
[NH]Cc1ccc(O)nn1              [NH-]Cc1ccc(O)nn1              128.6
[CH2]C(=O)OCCC(C)OC           [CH2-]C(=O)OCCC(C)OC           177.8
C=C(C)C1=CCCC1CC[O]           C=C(C)C1=CCCC1CC[O-]           197.6
CC(C)CCC(C)[S]                CC(C)CCC(C)[S-]                210.5
CC(=O)OC(=O)[CH]c1ccc(C)cc1   CC(=O)OC(=O)[CH-]c1ccc(C)cc1   247.1
[CH2]C(=O)OC(=O)Cc1ccc(C)cc1  [CH2-]C(=O)OC(=O)Cc1ccc(C)cc1  250.2
[O]c1cc(Cc2ccccc2)ccn1        [O-]c1cc(Cc2ccccc2)ccn1        269.1
NCc1ccc([O])nn1               NCc1ccc([O-])nn1               296.1